## Isomers, computed (isolated molecules, 298.15 K)

### C11H6F3NO2 (±3 kJ/mol)

isomer: ΔH relative to the lowest isomer listed (kJ/mol)
N#CCC(=O)C(=O)c1ccc(C(F)(F)F)cc1: 0.0
O=[N+]([O-])c1ccc2cccc(C(F)(F)F)c2c1: 157.0
O=[N+]([O-])c1cccc2ccc(C(F)(F)F)cc12: 166.4

### C15H25NO5S3 (±1.4 kJ/mol)

CS[C@@]1([C@@H](O)[C@]2(O)CCCCSC[C@H]2C(C)=O)SCC[C@H]1[N+](=O)[O-]: 27.7
CS[C@@]1([C@H](O)[C@@]2(O)CCCCSC[C@@H]2C(C)=O)SCC[C@@H]1[N+](=O)[O-]: 19.7
CS[C@@]1([C@@H](O)[C@@]2(O)CCCCSC[C@@H]2C(C)=O)SCC[C@H]1[N+](=O)[O-]: 0.0
CS[C@@]1([C@@H](O)[C@@]2(O)CCCCSC[C@H]2C(C)=O)SCC[C@@H]1[N+](=O)[O-]: 19.3

### C17H28N2O (±1.3 kJ/mol)

COc1cc(C(C)(C)C)ncc1[C@@H](C)[C@H]1CCCCN1: 3.5
COc1cc(C(C)(C)C)ncc1[C@@H](C)[C@@H]1CCCCN1: 0.0

### C11H20O3Si (±3 kJ/mol)

C[Si](C)(C)CC(=O)OC(=O)CC1CCC1: 0.0
C=C[C@@H](OC/C=C/C(=O)OC)[Si](C)(C)C: 140.3

### C5H12O6S2 (±1 kJ/mol)

CS(=O)(=O)C[C@@H](O)[C@@H](O)S(C)(=O)=O: 0.0
CS(=O)(=O)C[C@@H](O)[C@H](O)S(C)(=O)=O: 1.8

### C17H23N3O3S (±4 kJ/mol)

COC(=O)[C@@H]1C[C@@H](CO[C@H]2CCc3snnc3[C@@H]2C#N)CC[C@@H]1C: 0.0
CC[C@@H]1C[C@H](S)N[C@H](C)[C@@H]1NC(=O)c1cc(OC)cc2cnoc12: 8.2

### C13H18FN3O3 (±4 kJ/mol)

CCOc1cc(CO)c(F)cc1N[C@@H](C(N)=O)N1CC1: 0.0
CC(=O)c1cc(NN)c(CF)c(N(C)C)c1C(=O)CO: 58.8

### C10H10OS2 (±2 kJ/mol)

CSc1ccc2cc(SC)oc2c1: 14.0
COc1cc(SC)cc2sccc12: 0.0